Deprotonation enthalpies (calculated, gas phase, 298.15 K, ±0.6 kcal/mol)

CN(C)Cc1nnc(Cl)c(C(O)=NO)n1:

ion formed: atom, deprotonation enthalpy (kcal/mol)
CN(C)Cc1nnc(Cl)c(C([O-])=NO)n1: O, 324.7
CN(C)Cc1nnc(Cl)c(C(O)=N[O-])n1: O, 329.4

CN(C)Cc1nnc[nH]1:

CN(C)Cc1nnc[n-]1: N, 338.6

CN(C)c1[nH]cc(NN)c1Br:

CN(C)c1[n-]cc(NN)c1Br: N, 343.8
CN(C)c1[nH]cc([N-]N)c1Br: N, 371.3
CN(C)c1[nH]cc(N[NH-])c1Br: N, 386.7

CN(C)c1c(CCCP(C)c2cnn(C(N)=O)c2Cl)ccnc1N:

CN(C)c1c(CCCP(C)c2cnn(C([NH-])=O)c2Cl)ccnc1N: N, 340.6
CN(C)c1c(CCCP(C)c2cnn(C(N)=O)c2Cl)ccnc1[NH-]: N, 356.5